Computed bond dissociation enthalpy by substituent (isolated molecules, 298.15 K, ±0.5 kcal/mol)

| substituent | molecule | product | bond dissociation enthalpy (kcal/mol) |
| --- | --- | --- | --- |
| acetamido | COOC(C)CNC(C)=O | [CH2]C(CNC(C)=O)OOC + [H] | 102.6 |
| vinyl | C=CCC(C)OOC | [CH2]C(CC=C)OOC + [H] | 102.6 |
| H | COOC(C)C | [CH2]C(C)OOC + [H] | 102.9 |
| methylsulfonyl | COOC(C)CS(C)(=O)=O | [CH2]C(CS(C)(=O)=O)OOC + [H] | 103.1 |
| ethyl | CCCC(C)OOC | [CH2]C(CCC)OOC + [H] | 103.1 |
| hydroxymethyl | COOC(C)CCO | [CH2]C(CCO)OOC + [H] | 103.1 |
| carboxy | COOC(C)CC(=O)O | [CH2]C(CC(=O)O)OOC + [H] | 103.5 |
| methoxycarbonyl | COOC(C)CC(=O)OC | [CH2]C(CC(=O)OC)OOC + [H] | 103.6 |

| substituent | molecule | product | bond dissociation enthalpy (kcal/mol) |
| --- | --- | --- | --- |
| H | 3-methylpyridine, Cc1cccnc1 | Cc1[c]nccc1 + [H] | 106.7 |
| ethyl | CCc1ccncc1C | CCc1ccn[c]c1C + [H] | 106.9 |
| dimethylamino | Cc1cnccc1N(C)C | Cc1[c]nccc1N(C)C + [H] | 106.9 |
| hydroxy | Cc1cnccc1O | Cc1[c]nccc1O + [H] | 107.2 |
| benzyl | Cc1cnccc1Cc1ccccc1 | Cc1[c]nccc1Cc1ccccc1 + [H] | 107.2 |
| formyl | Cc1cnccc1C=O | Cc1[c]nccc1C=O + [H] | 107.7 |
| trifluoromethyl | Cc1cnccc1C(F)(F)F | Cc1[c]nccc1C(F)(F)F + [H] | 107.8 |
| nitro | Cc1cnccc1[N+](=O)[O-] | Cc1[c]nccc1[N+](=O)[O-] + [H] | 107.8 |